Vibrations (computed, isolated molecules, harmonic)

CO[C@@]1(Oc2ccnc3cncnc23)SCNC[C@H]1C(=O)O, C13H14N4O4S

Frequencies (harmonic, cm-1): 22, 41, 50, 70, 104, 123, 135, 140, 157, 163, 176, 194, 222, 251, 263, 296, 329, 340, 359, 383, 421, 446, 461, 471, 477, 498, 522, 546, 604, 612, 621, 646, 656, 674, 712, 727, 755, 782, 830, 836, 840, 846, 876, 895, 922, 950, 953, 989, 1000, 1002, 1012, 1028, 1062, 1104, 1114, 1132, 1136, 1156, 1179, 1184, 1210, 1213, 1232, 1247, 1266, 1290, 1299, 1304, 1316, 1329, 1365, 1395, 1405, 1411, 1414, 1429, 1475, 1484, 1486, 1496, 1504, 1516, 1523, 1547, 1607, 1622, 1643, 1814, 3046, 3066, 3077, 3089, 3126, 3131, 3156, 3156, 3172, 3178, 3195, 3239, 3500, 3763
Zero-point energy: 725 kJ/mol
Entropy at 298.15 K (vibrations below 60 cm^-1 counted as 60): 585.7 J/(mol K)
Rotational constants (GHz): 0.546, 0.197, 0.168

CO[C@@]1(Oc2ccncc2)OC1(F)F, C8H7F2NO3

Frequencies (harmonic, cm-1): 29, 48, 72, 103, 151, 156, 190, 235, 303, 314, 362, 392, 448, 530, 533, 550, 576, 606, 669, 718, 741, 780, 826, 836, 854, 896, 972, 1003, 1009, 1019, 1080, 1103, 1114, 1180, 1186, 1219, 1237, 1261, 1268, 1276, 1287, 1368, 1449, 1482, 1505, 1515, 1532, 1602, 1630, 1640, 3056, 3138, 3179, 3183, 3184, 3219, 3221
Zero-point energy: 389 kJ/mol
Entropy at 298.15 K (vibrations below 60 cm^-1 counted as 60): 460.9 J/(mol K)
Rotational constants (GHz): 1.239, 0.474, 0.425

CO[C@@]1(Oc2nnn[nH]2)CCN[C@H](C)[C@H]1Oc1ccccc1, C14H19N5O3

Frequencies (harmonic, cm-1): 34, 48, 60, 72, 85, 105, 112, 120, 150, 171, 200, 216, 226, 241, 260, 263, 309, 339, 361, 371, 386, 409, 421, 449, 453, 481, 518, 528, 564, 590, 622, 629, 653, 707, 716, 742, 772, 775, 789, 830, 838, 844, 886, 897, 915, 924, 949, 977, 983, 1001, 1003, 1018, 1029, 1042, 1060, 1081, 1082, 1084, 1095, 1115, 1135, 1146, 1162, 1169, 1174, 1182, 1187, 1198, 1209, 1243, 1265, 1278, 1287, 1315, 1319, 1334, 1348, 1354, 1383, 1387, 1390, 1399, 1406, 1415, 1469, 1480, 1486, 1490, 1497, 1499, 1503, 1513, 1516, 1523, 1528, 1619, 1634, 1645, 3030, 3035, 3048, 3052, 3065, 3068, 3104, 3111, 3115, 3123, 3148, 3155, 3182, 3191, 3200, 3208, 3213, 3497, 3653
Zero-point energy: 885 kJ/mol
Entropy at 298.15 K (vibrations below 60 cm^-1 counted as 60): 593.8 J/(mol K)
Rotational constants (GHz): 0.451, 0.256, 0.230